# Enthalpies of isomers of C12H12N2O2, calculated (isolated molecules, 298.15 K, machine-learned potential, ±0.7 kcal/mol)

isomer,ΔH relative to the lowest isomer listed (kcal/mol)
CC(=O)Nc1ccc2ccc(CO)cc2n1,0.0
COC(=O)c1ccc2ccc(CN)nc2c1,8.5